## Electron affinities of radicals (calculated, gas phase, 298.15 K, from a machine-learned potential, ±3 kJ/mol)

| radical | anion | electron affinity (kJ/mol) |
| --- | --- | --- |
| CN(C)C1CC(F)CCC1N[NH] | CN(C)C1CC(F)CCC1N[NH-] | 22.4 |
| CN(C)C1CC(F)CCC1[N]N | CN(C)C1CC(F)CCC1[N-]N | 42.2 |
| CN(C)C1CC([N]O)(N(C)C)Cc2ccccc21 | CN(C)C1CC([N-]O)(N(C)C)Cc2ccccc21 | 90.0 |
| CN(C)C1CC(N[O])(N(C)C)Cc2ccccc21 | CN(C)C1CC(N[O-])(N(C)C)Cc2ccccc21 | 90.8 |